Calculated enthalpies of homolysis (isolated molecules, 298.15 K, from a machine-learned potential, ±0.5 kcal/mol):

C=CCCSSCc1ccco1:

bond: radicals formed | enthalpy of homolysis (kcal/mol)
- C-C: vinyl radical, [CH]=C + [CH2]CSSCc1ccco1 | 99.8
- C-C: allyl radical, [CH2]C=C + [CH2]SSCc1ccco1 | 71.0
- C-S: [CH2]CC=C + [S]SCc1ccco1 | 61.6
- S-S: C=CCC[S] + [S]Cc1ccco1 | 69.0
- C-S: C=CCCS[S] + [CH2]c1ccco1 | 45.2
- C-C: [CH2]SSCCC=C + [c]1ccco1 | 107.9
- C-H: [CH]=CCCSSCc1ccco1 + hydrogen atom, [H] | 111.5
- C-H: C=[C]CCSSCc1ccco1 + hydrogen atom, [H] | 107.9
- C-H: C=C[CH]CSSCc1ccco1 + hydrogen atom, [H] | 84.8
- C-H: C=CC[CH]SSCc1ccco1 + hydrogen atom, [H] | 94.9
- C-H: C=CCCSS[CH]c1ccco1 + hydrogen atom, [H] | 84.6
- C-H: C=CCCSSCc1[c]cco1 + hydrogen atom, [H] | 120.3
- C-H: C=CCCSSCc1c[c]co1 + hydrogen atom, [H] | 120.0
- C-H: C=CCCSSCc1cc[c]o1 + hydrogen atom, [H] | 120.0

2-allylpyridine, C=CCc1ccccn1:

- C-C: vinyl radical, [CH]=C + [CH2]c1ccccn1 | 89.4
- C-C: allyl radical, [CH2]C=C + [c]1ccccn1 | 84.5
- C-H: [CH]=CCc1ccccn1 + hydrogen atom, [H] | 110.9
- C-H: C=[C]Cc1ccccn1 + hydrogen atom, [H] | 108.0
- C-H: C=C[CH]c1ccccn1 + hydrogen atom, [H] | 80.5
- C-H: C=CCc1[c]cccn1 + hydrogen atom, [H] | 113.0
- C-H: C=CCc1c[c]ccn1 + hydrogen atom, [H] | 111.8
- C-H: C=CCc1cc[c]cn1 + hydrogen atom, [H] | 113.5
- C-H: C=CCc1ccc[c]n1 + hydrogen atom, [H] | 107.3

COC(=O)c1ncco1:

- C-O: methyl radical, [CH3] + [O]C(=O)c1ncco1 | 89.4
- C-O: methoxy radical, C[O] + O=[C]c1ncco1 | 100.4
- C-C: CO[C]=O + [c]1ncco1 | 108.9
- C-H: [CH2]OC(=O)c1ncco1 + hydrogen atom, [H] | 99.5
- C-H: COC(=O)c1n[c]co1 + hydrogen atom, [H] | 119.2
- C-H: COC(=O)c1nc[c]o1 + hydrogen atom, [H] | 121.5

CNC(=O)C(N)P(C)C:

- C-N: methyl radical, [CH3] + CP(C)C(N)C([NH])=O | 98.2
- C-N: C[NH] + CP(C)C(N)[C]=O | 99.2
- C-C: CN[C]=O + CP(C)[CH]N | 80.2
- C-N: CNC(=O)[CH]P(C)C + amino radical, [NH2] | 80.7
- C-P: CNC(=O)[CH]N + C[P]C | 57.5
- C-P: CNC(=O)C(N)[P]C + methyl radical, [CH3] | 74.9
- C-H: [CH2]NC(=O)C(N)P(C)C + hydrogen atom, [H] | 92.9
- N-H: C[N]C(=O)C(N)P(C)C + hydrogen atom, [H] | 110.2
- C-H: CNC(=O)[C](N)P(C)C + hydrogen atom, [H] | 84.8
- N-H: CNC(=O)C([NH])P(C)C + hydrogen atom, [H] | 98.7
- C-H: [CH2]P(C)C(N)C(=O)NC + hydrogen atom, [H] | 99.0

CP(C)COC(=N)CC1CC1:

- C-P: methyl radical, [CH3] + C[P]COC(=N)CC1CC1 | 74.7
- C-P: C[P]C + [CH2]OC(=N)CC1CC1 | 69.8
- C-O: [CH2]P(C)C + N=C([O])CC1CC1 | 73.5
- C-O: CP(C)C[O] + N=[C]CC1CC1 | 94.2
- C-C: CP(C)CO[C]=N + [CH2]C1CC1 | 91.0
- C-C: [CH2]C(=N)OCP(C)C + [CH]1CC1 | 92.5
- C-H: [CH2]P(C)COC(=N)CC1CC1 + hydrogen atom, [H] | 98.2
- C-H: CP(C)[CH]OC(=N)CC1CC1 + hydrogen atom, [H] | 93.8
- N-H: CP(C)COC(=[N])CC1CC1 + hydrogen atom, [H] | 97.6
- C-H: CP(C)COC(=N)[CH]C1CC1 + hydrogen atom, [H] | 94.7
- C-H: CP(C)COC(=N)C[C]1CC1 + hydrogen atom, [H] | 106.5
- C-H: CP(C)COC(=N)CC1[CH]C1 + hydrogen atom, [H] | 109.0

C#CCCO[SiH2]C#N:

- C-C: [C]#C + [CH2]CO[SiH2]C#N | 125.7
- C-C: C#C[CH2] + [CH2]O[SiH2]C#N | 77.6
- C-O: C#CC[CH2] + N#C[SiH2][O] | 99.7
- O-Si: C#CCC[O] + N#C[SiH2] | 114.5
- C-Si: C#CCCO[SiH2] + [C]#N | 124.1
- C-H: [C]#CCCO[SiH2]C#N + hydrogen atom, [H] | 133.6
- C-H: C#C[CH]CO[SiH2]C#N + hydrogen atom, [H] | 90.8
- C-H: C#CC[CH]O[SiH2]C#N + hydrogen atom, [H] | 97.6
- Si-H: C#CCCO[SiH]C#N + hydrogen atom, [H] | 92.3

CNC(=O)C(N)Cl:

- C-N: methyl radical, [CH3] + [NH]C(=O)C(N)Cl | 96.5
- C-N: C[NH] + NC(Cl)[C]=O | 99.9
- C-C: CN[C]=O + N[CH]Cl | 83.1
- C-N: CNC(=O)[CH]Cl + amino radical, [NH2] | 83.6
- C-Cl: CNC(=O)[CH]N + chlorine atom, [Cl] | 69.9
- C-H: [CH2]NC(=O)C(N)Cl + hydrogen atom, [H] | 94.3
- N-H: C[N]C(=O)C(N)Cl + hydrogen atom, [H] | 107.6
- C-H: CNC(=O)[C](N)Cl + hydrogen atom, [H] | 84.9
- N-H: CNC(=O)C([NH])Cl + hydrogen atom, [H] | 104.0

Cc1ccncc1S(C)(=O)=O:

- C-C: methyl radical, [CH3] + CS(=O)(=O)c1[c]ccnc1 | 104.5
- C-S: Cc1[c]cncc1 + C[S](=O)=O | 81.0
- C-S: Cc1ccncc1[S](=O)=O + methyl radical, [CH3] | 71.6
- C-H: [CH2]c1ccncc1S(C)(=O)=O + hydrogen atom, [H] | 91.0
- C-H: Cc1[c]cncc1S(C)(=O)=O + hydrogen atom, [H] | 113.5
- C-H: Cc1c[c]ncc1S(C)(=O)=O + hydrogen atom, [H] | 107.7
- C-H: Cc1ccn[c]c1S(C)(=O)=O + hydrogen atom, [H] | 107.5
- C-H: [CH2]S(=O)(=O)c1cnccc1C + hydrogen atom, [H] | 104.0